# Computed bond lengths and angles (gas phase, atoms numbered as in the SMILES, hydrogens last)

## CN[C@@]1(S(=O)(=O)[C@H]2CC[C@@H]3CCCC[C@@H]32)CCN1C(=O)O

bond: length (Å)
C1-N2: 1.463
N2-C3: 1.423
C3-S4: 1.854
S4=O5: 1.439
S4=O6: 1.442
S4-C7: 1.790
C7-C8: 1.546
C8-C9: 1.534
C9-C10: 1.527
C10-C11: 1.526
C11-C12: 1.525
C12-C13: 1.525
C13-C14: 1.524
C14-C15: 1.529
C3-C16: 1.543
C16-C17: 1.545
C17-N18: 1.471
N18-C19: 1.357
C19=O20: 1.208
C19-O21: 1.351
N18-C3: 1.459
C15-C7: 1.547
C15-C10: 1.537

angle: value (degrees)
C1-N2-C3: 115.6
N2-C3-S4: 111.0
N2-C3-C16: 115.5
N2-C3-N18: 113.7
S4-C3-C16: 113.3
S4-C3-N18: 112.9
C16-C3-N18: 88.8
C3-S4-O5: 107.4
C3-S4-O6: 105.5
C3-S4-C7: 107.2
O5-S4-O6: 119.1
O5-S4-C7: 109.0
O6-S4-C7: 107.9
S4-C7-C8: 113.4

## CN[C@@]1(S(C)(=O)=O)CCC[C@H]2CS[C@@]23[C@@H](F)CN[C@@H]31

bond: length (Å)
C1-N2: 1.462
N2-C3: 1.466
C3-S4: 1.824
S4-C5: 1.768
S4=O6: 1.440
S4=O7: 1.436
C3-C8: 1.561
C8-C9: 1.550
C9-C10: 1.554
C10-C11: 1.513
C11-C12: 1.532
C12-S13: 1.857
S13-C14: 1.864
C14-C15: 1.526
C15-F16: 1.406
C15-C17: 1.549
C17-N18: 1.489
N18-C19: 1.461
C19-C3: 1.529
C14-C11: 1.516
C19-C14: 1.515

angle: value (degrees)
C1-N2-C3: 115.2
N2-C3-S4: 103.3
N2-C3-C8: 111.2
N2-C3-C19: 110.3
S4-C3-C8: 109.4
S4-C3-C19: 111.5
C8-C3-C19: 110.9
C3-S4-C5: 104.6
C3-S4-O6: 106.3
C3-S4-O7: 110.0
C5-S4-O6: 108.4
C5-S4-O7: 106.9
O6-S4-O7: 119.6
C3-C8-C9: 118.5

## CN[C@@]1(S(C)(=O)=O)CCC[C@H]2CS[C@@]23[C@H](F)CN[C@@H]31

bond: length (Å)
C1-N2: 1.458
N2-C3: 1.465
C3-S4: 1.835
S4-C5: 1.758
S4=O6: 1.441
S4=O7: 1.435
C3-C8: 1.578
C8-C9: 1.550
C9-C10: 1.554
C10-C11: 1.511
C11-C12: 1.534
C12-S13: 1.855
S13-C14: 1.850
C14-C15: 1.534
C15-F16: 1.376
C15-C17: 1.546
C17-N18: 1.490
N18-C19: 1.460
C19-C3: 1.524
C14-C11: 1.518
C19-C14: 1.514

angle: value (degrees)
C1-N2-C3: 115.8
N2-C3-S4: 103.0
N2-C3-C8: 114.2
N2-C3-C19: 106.6
S4-C3-C8: 105.4
S4-C3-C19: 117.5
C8-C3-C19: 110.2
C3-S4-C5: 106.4
C3-S4-O6: 105.0
C3-S4-O7: 109.5
C5-S4-O6: 108.2
C5-S4-O7: 108.9
O6-S4-O7: 118.3
C3-C8-C9: 119.4

## CN[C@@]1(S(C)(=O)=O)O[C@H](C(=O)OC)OC[C@@]1(Cl)C(F)(F)F

bond: length (Å)
C1-N2: 1.464
N2-C3: 1.428
C3-S4: 1.910
S4-C5: 1.768
S4=O6: 1.437
S4=O7: 1.429
C3-O8: 1.402
O8-C9: 1.413
C9-C10: 1.523
C10=O11: 1.201
C10-O12: 1.327
O12-C13: 1.436
C9-O14: 1.387
O14-C15: 1.414
C15-C16: 1.540
C16-Cl17: 1.773
C16-C18: 1.535
C18-F19: 1.345
C18-F20: 1.323
C18-F21: 1.330
C16-C3: 1.568

angle: value (degrees)
C1-N2-C3: 117.4
N2-C3-S4: 110.8
N2-C3-O8: 110.4
N2-C3-C16: 109.7
S4-C3-O8: 103.3
S4-C3-C16: 115.1
O8-C3-C16: 107.1
C3-S4-C5: 103.0
C3-S4-O6: 103.8
C3-S4-O7: 112.8
C5-S4-O6: 108.8
C5-S4-O7: 107.5
O6-S4-O7: 119.6
C3-O8-C9: 112.9

## CN[C@@]1(S(C)(=O)=O)S[C@@H](OC)C[C@@H]1CN

bond: length (Å)
C1-N2: 1.461
N2-C3: 1.448
C3-S4: 1.832
S4-C5: 1.765
S4=O6: 1.435
S4=O7: 1.444
C3-S8: 1.829
S8-C9: 1.806
C9-O10: 1.413
O10-C11: 1.414
C9-C12: 1.522
C12-C13: 1.522
C13-C14: 1.528
C14-N15: 1.465
C13-C3: 1.550

angle: value (degrees)
C1-N2-C3: 115.8
N2-C3-S4: 104.1
N2-C3-S8: 109.9
N2-C3-C13: 118.4
S4-C3-S8: 107.8
S4-C3-C13: 110.8
S8-C3-C13: 105.5
C3-S4-C5: 104.8
C3-S4-O6: 109.5
C3-S4-O7: 106.8
C5-S4-O6: 109.0
C5-S4-O7: 107.2
O6-S4-O7: 118.7
C3-S8-C9: 95.4